# Geometry of Cc1cccc(OCC(C)(C)C)c1, C12H18O, calculated (gas phase, Å, at the energy minimum)

Rotational constants (GHz): 1.925, 0.358, 0.325

31
Cc1cccc(OCC(C)(C)C)c1 C12H18O
H -2.5881 -3.2048 -0.2855
C 1.2558 2.8824 1.1557
C -1.3331 0.0009 -0.4532
H -3.4670 -0.0633 -2.1225
C 0.3580 1.9643 0.6083
C 2.0805 0.2763 0.7507
H -1.0494 -2.6212 0.3609
H -0.2850 -2.0332 -1.9984
C -1.3086 -1.7476 -2.2336
H -4.0092 -1.6956 -1.7312
H -1.8599 0.3723 0.4326
C -3.4588 -0.8349 -1.3511
C 2.9695 1.1906 1.2925
H 2.3750 -0.7511 0.5829
H -1.8250 -2.6175 -2.6410
H -0.6406 2.2795 0.3512
C 0.7789 0.6545 0.4089
O 0.0012 -0.3328 -0.1100
H -1.2794 -0.9786 -3.0074
H 4.5030 -0.2942 1.5465
H -2.5715 -1.9725 0.9788
C -2.0589 -2.3250 0.0821
H 4.6058 1.0562 2.6773
C 4.3701 0.7806 1.6501
H -1.3333 0.7897 -1.2134
H 5.0956 1.2748 1.0037
H -3.9928 -0.4529 -0.4797
C -2.0321 -1.2394 -0.9900
H 0.9304 3.9009 1.3166
C 2.5439 2.5088 1.4958
H 3.2252 3.2328 1.9223